Vibrations (computed, isolated molecules, harmonic)

C(=C\c1cccc2ncncc12)/c1ccccc1, C16H12N2

Harmonic vibrations (cm^-1): 21, 46, 52, 97, 127, 179, 188, 232, 239, 313, 388, 408, 419, 465, 470, 503, 509, 550, 567, 576, 627, 658, 680, 703, 760, 764, 771, 828, 836, 853, 870, 873, 908, 930, 932, 946, 988, 988, 1002, 1006, 1008, 1017, 1027, 1050, 1089, 1102, 1126, 1173, 1175, 1201, 1228, 1231, 1267, 1284, 1304, 1336, 1341, 1343, 1363, 1403, 1417, 1442, 1479, 1490, 1516, 1533, 1612, 1623, 1626, 1650, 1651, 1685, 3147, 3164, 3175, 3177, 3184, 3186, 3189, 3193, 3199, 3200, 3211, 3218
Zero-point energy: 6.466 eV
Entropy at 298.15 K (vibrations below 60 cm^-1 counted as 60): 490.9 J/(mol K)
Rotational constants (GHz): 1.079, 0.186, 0.164

C(=C\c1ccccc1)/CSc1nnno1, C10H9N3OS

Harmonic vibrations (cm^-1): 13, 27, 60, 78, 100, 124, 191, 242, 263, 296, 336, 387, 408, 438, 504, 516, 611, 627, 644, 670, 689, 704, 726, 763, 814, 851, 863, 921, 930, 979, 987, 988, 1006, 1017, 1025, 1050, 1065, 1085, 1104, 1174, 1190, 1202, 1238, 1265, 1297, 1316, 1335, 1354, 1374, 1438, 1458, 1480, 1486, 1533, 1627, 1651, 1702, 3069, 3138, 3157, 3168, 3176, 3182, 3192, 3200, 3210
Zero-point energy: 4.818 eV
Entropy at 298.15 K (vibrations below 60 cm^-1 counted as 60): 484.7 J/(mol K)
Rotational constants (GHz): 1.004, 0.270, 0.233

C(=C/c1ccccc1)/OCC1CCCCC1, C15H20O

Harmonic vibrations (cm^-1): 12, 28, 37, 66, 116, 138, 188, 214, 233, 272, 307, 330, 385, 411, 412, 430, 444, 481, 532, 556, 579, 626, 706, 748, 751, 795, 796, 804, 813, 858, 858, 867, 910, 932, 936, 939, 969, 984, 989, 1004, 1015, 1024, 1052, 1054, 1076, 1098, 1104, 1119, 1131, 1146, 1172, 1191, 1205, 1216, 1225, 1255, 1284, 1293, 1299, 1321, 1327, 1338, 1348, 1364, 1374, 1386, 1388, 1391, 1403, 1416, 1450, 1482, 1487, 1490, 1493, 1497, 1506, 1512, 1532, 1621, 1650, 1703, 2995, 3004, 3011, 3012, 3017, 3021, 3024, 3060, 3075, 3076, 3080, 3084, 3097, 3140, 3170, 3180, 3183, 3191, 3204, 3236
Zero-point energy: 8.664 eV
Entropy at 298.15 K (vibrations below 60 cm^-1 counted as 60): 505.0 J/(mol K)
Rotational constants (GHz): 1.114, 0.230, 0.211

C(=C/c1ccccc1C[C@@H]1CCCCSCC1)/c1cnsc1, C19H23NS2

Harmonic vibrations (cm^-1): 13, 20, 30, 38, 49, 77, 102, 115, 139, 156, 185, 210, 229, 234, 262, 283, 287, 318, 338, 362, 384, 429, 436, 468, 479, 494, 515, 544, 548, 568, 606, 646, 653, 685, 706, 726, 730, 748, 752, 769, 791, 798, 806, 819, 838, 858, 875, 880, 883, 896, 919, 927, 957, 970, 981, 986, 991, 1001, 1004, 1050, 1053, 1068, 1104, 1108, 1124, 1128, 1144, 1154, 1176, 1190, 1195, 1206, 1222, 1231, 1240, 1265, 1274, 1274, 1292, 1310, 1316, 1322, 1328, 1332, 1353, 1373, 1377, 1393, 1396, 1399, 1404, 1411, 1438, 1462, 1477, 1479, 1480, 1482, 1487, 1493, 1501, 1525, 1555, 1617, 1647, 1684, 3003, 3015, 3025, 3030, 3033, 3035, 3040, 3054, 3063, 3066, 3071, 3083, 3091, 3106, 3116, 3141, 3165, 3165, 3175, 3191, 3206, 3214, 3236
Zero-point energy: 10.314 eV
Entropy at 298.15 K (vibrations below 60 cm^-1 counted as 60): 617.0 J/(mol K)
Rotational constants (GHz): 0.363, 0.142, 0.118

C(=C/c1ccccn1)/c1ccccc1, C13H11N

Harmonic vibrations (cm^-1): 33, 34, 75, 146, 167, 254, 261, 406, 413, 418, 450, 516, 533, 573, 625, 630, 694, 711, 752, 758, 772, 794, 807, 862, 885, 912, 943, 984, 991, 993, 1006, 1007, 1012, 1017, 1049, 1068, 1099, 1116, 1167, 1172, 1177, 1199, 1239, 1252, 1286, 1318, 1330, 1356, 1431, 1467, 1479, 1506, 1532, 1613, 1623, 1636, 1650, 1685, 3150, 3173, 3175, 3180, 3182, 3190, 3191, 3199, 3208, 3209, 3215
Zero-point energy: 5.515 eV
Entropy at 298.15 K (vibrations below 60 cm^-1 counted as 60): 436.3 J/(mol K)
Rotational constants (GHz): 1.534, 0.429, 0.373

C(=C/c1ccccn1)/c1ccoc1, C11H9NO

Harmonic vibrations (cm^-1): 37, 38, 94, 172, 178, 246, 298, 412, 428, 522, 543, 595, 610, 635, 649, 735, 751, 758, 759, 798, 814, 873, 880, 886, 915, 983, 985, 989, 1008, 1013, 1052, 1068, 1104, 1114, 1166, 1190, 1213, 1248, 1256, 1286, 1306, 1327, 1419, 1437, 1467, 1504, 1548, 1602, 1614, 1636, 1696, 3154, 3172, 3181, 3189, 3207, 3213, 3268, 3276, 3292
Zero-point energy: 4.700 eV
Entropy at 298.15 K (vibrations below 60 cm^-1 counted as 60): 421.1 J/(mol K)
Rotational constants (GHz): 1.925, 0.474, 0.409